A relaxed molecule, computed positions (Å). Atoms in the order of the SMILES, hydrogens last

19
C5H10O3S
C 0.272 2.703 1.708
S 1.301 1.743 0.582
C 0.398 0.189 0.605
C -0.953 0.199 -0.098
O -1.203 -1.185 -0.346
C 0.019 -1.752 -0.763
O 0.158 -1.668 -2.160
O -0.853 -2.532 -2.726
C 1.143 -0.894 -0.179
H -0.722 2.868 1.298
H 0.762 3.663 1.840
H 0.200 2.208 2.675
H 0.261 -0.124 1.641
H -1.773 0.579 0.505
H -0.888 0.760 -1.034
H 0.006 -2.799 -0.467
H -1.653 -2.027 -2.524
H 1.713 -0.458 -1.000
H 1.819 -1.473 0.443

Bonds of each atom but hydrogen, with their lengths:
C1: S2 1.802, H10 1.088, H11 1.086, H12 1.089
S2: C1 1.802, C3 1.797
C3: S2 1.797, C4 1.523, C9 1.531, H13 1.091
C4: C3 1.523, O5 1.428, H14 1.086, H15 1.093
O5: C4 1.428, C6 1.410
C6: O5 1.410, O7 1.406, C9 1.530, H16 1.088
O7: C6 1.406, O8 1.445
O8: O7 1.445, H17 0.967
C9: C3 1.531, C6 1.530, H18 1.090, H19 1.086

C6 [C@@H]: H16, O7, C9 clockwise seen from O5

SMILES: CS[C@H]1CO[C@@H](OO)C1